Reaction enthalpies from bond strengths, computed (isolated molecules, 298.15 K, bond dissociation enthalpies in kJ/mol, ±2 kJ/mol):

Cc1nnnc(Br)c1O + chlorine (ClCl) → hydrogen chloride (Cl) + Oc1c(Br)nnnc1CCl; broken H-C in Cc1nnnc(Br)c1O 384.2, Cl-Cl in chlorine (ClCl) 242.0; formed H-Cl in hydrogen chloride (Cl) 431.1, C-Cl in Oc1c(Br)nnnc1CCl 294.8; ΔH 626.2 - 725.9 = -99.7 kJ/mol

CCC=Cc1cccc(C(C)C)c1 + hydrogen bromide (Br) → CCC=Cc1cccc(C(C)Br)c1 + methane (C); broken C-C in CCC=Cc1cccc(C(C)C)c1 320.5, Br-H in hydrogen bromide (Br) 364.7; formed C-Br in CCC=Cc1cccc(C(C)Br)c1 246.5, C-H in methane (C) 438.0; ΔH 685.2 - 684.5 = 0.7 kJ/mol